Electron affinities of radicals (calculated, isolated molecules, 298.15 K, machine-learned potential, ±0.02 eV):

radical: anion | electron affinity (eV)
[NH]CC1(N)CSC(Br)S1: [NH-]CC1(N)CSC(Br)S1 | 1.677
CSc1cncc([NH])c1: CSc1cncc([NH-])c1 | 2.036
COC(C)=NCCC[O]: COC(C)=NCCC[O-] | 2.161